Computed interaction energies of tetramethylammonium (C[N+](C)(C)C) and methylphosphine (CP), H···P (gas phase, molecules kept rigid in the shapes that they have in contact, zero with the same shapes far apart, from a machine-learned potential, ±0.1 kcal/mol)

distance (Å): interaction energy (kcal/mol)
2.63: -7.1
2.83: -8.1
3.03: -8.4
3.23: -8.2
3.43: -7.8
3.73: -6.9
4.03: -6.0
4.53: -4.7
5.03: -3.7
6.03: -2.3
7.03: -1.5
9.03: -0.9